Geometry of C[Si](C)(C)[C@H]1CC[C@H]([SiH3])C1, C8H20Si2, calculated (isolated molecules, Å, at the energy minimum):

30
C[Si](C)(C)[C@H]1CC[C@H]([SiH3])C1
C 1.8271 1.2300 -1.3769
Si 0.0650 0.6755 -1.6798
C -1.0327 2.1772 -1.8685
C 0.0014 -0.3605 -3.2349
C -0.5284 -0.3456 -0.2229
C 0.2617 -1.6467 0.0127
C 0.0539 -1.9374 1.4976
C 0.2086 -0.5528 2.1409
Si -0.4694 -0.4204 3.8752
C -0.4806 0.4077 1.1397
H 2.1793 1.8467 -2.2054
H 2.5064 0.3813 -1.2873
H 1.9125 1.8245 -0.4661
H -1.0066 2.7994 -0.9724
H -0.7153 2.7945 -2.7103
H -2.0701 1.8869 -2.0412
H -1.0106 -0.7199 -3.4280
H 0.6540 -1.2311 -3.1531
H 0.3219 0.2142 -4.1053
H -1.5692 -0.6243 -0.4186
H -0.0718 -2.4554 -0.6374
H 1.3298 -1.4957 -0.1704
H 0.7539 -2.6693 1.9008
H -0.9595 -2.3194 1.6546
H 1.2775 -0.3171 2.1659
H -0.3058 0.9512 4.4029
H 0.2092 -1.3592 4.7941
H -1.9131 -0.7431 3.8490
H -1.4954 0.6577 1.4570
H 0.0661 1.3511 1.0882

Rotational constants (GHz): 1.821, 0.476, 0.438